Tautomeric equilibria, computed (isolated molecules, 298.15 K, ±0.02 eV)

tautomer A: tautomer B; ΔH (A to B) (eV); ΔG (A to B) (eV); B at equilibrium (%)
- CC(C)=C1C=NC(C(C)(C)C)=CN1: CC(C)c1cnc(C(C)(C)C)cn1; -0.946; -0.905; >99
- CC(C)=C1C=NC(C(F)(F)F)=CN1: CC(C)c1cnc(C(F)(F)F)cn1; -0.778; -0.745; >99
- CC(C)=C1C=NC(C(=N)O)=CN1: CC(C)c1cnc(C(N)=O)cn1; -1.338; -1.322; >99
- CC(C)=C1C=NC(C(N)=O)=CN1: CC(C)c1cnc(C(N)=O)cn1; -0.768; -0.730; >99
- CC(C)c1cnc(C(=N)O)cn1: CC(C)c1cnc(C(N)=O)cn1; -0.572; -0.587; >99
- CC(C)=C1C=NC(C(N)=O)C=N1: CC(C)c1cnc(C(N)=O)cn1; -1.023; -1.009; >99
- CC(C)=C1C=NC(C2CC2)=CN1: CC(C)c1cnc(C2CC2)cn1; -1.086; -1.036; >99
- CC(C)=C1C=NC(CO)=CN1: CC(C)c1cnc(CO)cn1; -0.945; -0.901; >99
- CC(C)=C1C=NC(Cl)=CN1: CC(C)c1cnc(Cl)cn1; -1.019; -0.973; >99
- CC(C)=C1C=NC(F)=CN1: CC(C)c1cnc(F)cn1; -1.135; -1.073; >99
- C=C(C)C1=CN=C(O)CN1: CC(C)c1cnc(O)cn1; -1.059; -1.057; >99
- CC(C)=C1C=NC(O)=CN1: CC(C)c1cnc(O)cn1; -1.221; -1.151; >99
- CC(C)C1=NCC(=O)N=C1: CC(C)c1cnc(O)cn1; -0.952; -0.921; >99
- CC(C)=C1C=NC(=O)CN1: CC(C)c1cnc(O)cn1; -1.016; -0.975; >99
- CC(C)=C1C=NC(S)=CN1: CC(C)c1cnc(S)cn1; -1.005; -0.959; >99
- CC(C)=C1C=NC(=S)CN1: CC(C)c1cnc(S)cn1; -1.211; -1.199; >99
- CC(C)C1=NCC(=S)N=C1: CC(C)c1cnc(S)cn1; -1.133; -1.133; >99
- CC(C)c1c[nH]c(=S)cn1: CC(C)c1cnc(S)cn1; -0.118; -0.136; >99
- CC=C1C=NC(c2ccccc2)=CN1: CCc1cnc(-c2ccccc2)cn1; -0.876; -0.857; >99
- CC=C1C=NC(C(=O)O)C=N1: CCc1cnc(C(=O)O)cn1; -1.045; -1.044; >99
- CC=c1cnc(=C(O)O)cn1: CCc1cnc(C(=O)O)cn1; -1.325; -1.320; >99